## Electron affinities of radicals, calculated (gas phase, 298.15 K, ±2 kJ/mol)

radical	anion	electron affinity (kJ/mol)
[O]c1cc[nH]n1	[O-]c1cc[nH]n1	188.8
[S]c1cc(C2CC2)n[nH]1	[S-]c1cc(C2CC2)n[nH]1	237.9
[S]c1ccn[nH]1	[S-]c1ccn[nH]1	240.7
[S]c1cc(Cc2ccccc2)n[nH]1	[S-]c1cc(Cc2ccccc2)n[nH]1	248.6
OC1=N[N]C=C1	Oc1cc[n-]n1	250.8
[S]c1cc(-c2ccccc2)n[nH]1	[S-]c1cc(-c2ccccc2)n[nH]1	256.3
C1=CC(C2CC2)=N[N]1	c1cc(C2CC2)n[n-]1	259.4
SC1=CC(C2CC2)=N[N]1	Sc1cc(C2CC2)n[n-]1	265.6
C1=N[N]C(C2CCC2)=C1	c1cc(C2CCC2)[n-]n1	273.8
C1=CC(C2CCC2)=N[N]1	c1cc(C2CCC2)n[n-]1	273.8
SC1=CC=N[N]1	Sc1ccn[n-]1	274.3
SC1=CC(Cc2ccccc2)=N[N]1	Sc1cc(Cc2ccccc2)n[n-]1	281.6
SC1=CC(c2ccccc2)=N[N]1	Sc1cc(-c2ccccc2)n[n-]1	282.1
C1=N[N]C(C2CO2)=C1	c1cc(C2CO2)[n-]n1	297.7
C1=CC(c2ccncc2)=N[N]1	c1cc(-c2cc[n-]n2)ccn1	320.3
[SiH3]C1=N[N]C(c2ccncc2)=C1	[SiH3]c1cc(-c2ccncc2)[n-]n1	341.2